Conformers (computed, gas phase, atoms numbered as in the SMILES, hydrogens last, machine-learned potential, ±0.4 kJ/mol)

**O=C(O)C[C@@H]1C(=O)NC(=O)[C@H]1CCO**

conformer,shape,energy above the lowest (kJ/mol)
1,O1-C2-O3-H15 -1°; O1-C2-C4-C5 -2°; C2-C4-C5-C6 58°; C9-C11-C12-C13 -70°; C11-C12-C13-O14 80°; hydrogen bond O14-H···O10 1.88 Å,0.0
2,O1-C2-O3-H15 1°; O1-C2-C4-C5 9°; C2-C4-C5-C6 -165°; C9-C11-C12-C13 73°; C11-C12-C13-O14 -45°,0.9
3,O1-C2-O3-H15 -1°; O1-C2-C4-C5 -1°; C2-C4-C5-C6 59°; C9-C11-C12-C13 -165°; C11-C12-C13-O14 -62°,1.7
4,O1-C2-O3-H15 -1°; O1-C2-C4-C5 0°; C2-C4-C5-C6 58°; C9-C11-C12-C13 71°; C11-C12-C13-O14 -45°,2.1
5,O1-C2-O3-H15 -1°; O1-C2-C4-C5 0°; C2-C4-C5-C6 59°; C9-C11-C12-C13 -167°; C11-C12-C13-O14 -65°,4.3

**O=C(CCC(=O)c1cccs1)c1ccncc1**

conformer,shape,energy above the lowest (kJ/mol)
1,O1-C2-C3-C4 11°; C2-C3-C4-C5 68°; C3-C4-C5-O6 11°; C4-C5-C7-C8 1°; O1-C2-C12-C13 175°,0.0
2,O1-C2-C3-C4 0°; C2-C3-C4-C5 180°; C3-C4-C5-O6 0°; C4-C5-C7-C8 0°; O1-C2-C12-C13 0°,1.1
3,O1-C2-C3-C4 -39°; C2-C3-C4-C5 -69°; C3-C4-C5-O6 -2°; C4-C5-C7-C8 -3°; O1-C2-C12-C13 152°,1.9
4,O1-C2-C3-C4 7°; C2-C3-C4-C5 69°; C3-C4-C5-O6 15°; C4-C5-C7-C8 -176°; O1-C2-C12-C13 -2°,2.7
5,O1-C2-C3-C4 1°; C2-C3-C4-C5 180°; C3-C4-C5-O6 -1°; C4-C5-C7-C8 -179°; O1-C2-C12-C13 -1°,4.8

**C#CC[C@H]1C=C[C@@H](N)C=C1**

conformer,shape,energy above the lowest (kJ/mol)
1,C2-C3-C4-C5 -63°; C6-C7-N8-H18 69°,0.0
2,C2-C3-C4-C5 174°; C6-C7-N8-H18 70°,0.0
3,C2-C3-C4-C5 62°; C6-C7-N8-H18 -174°,0.4
4,C2-C3-C4-C5 174°; C6-C7-N8-H18 -61°,9.2
5,C2-C3-C4-C5 -63°; C6-C7-N8-H18 -177°,14.4

**C#CC[C@H]1C=C[C@H](N)C=C1**

conformer,shape,energy above the lowest (kJ/mol)
1,C2-C3-C4-C5 62°; C6-C7-N8-H18 61°,0.0
2,C2-C3-C4-C5 62°; C6-C7-N8-H18 175°,0.3
3,C2-C3-C4-C5 -63°; C6-C7-N8-H18 -55°,2.7
4,C2-C3-C4-C5 173°; C6-C7-N8-H18 61°,9.9
5,C2-C3-C4-C5 -63°; C6-C7-N8-H18 62°,11.9

**C#Cc1cc2c(S(N)(=O)=O)cc(NC=C)cc2s1**

conformer,shape,energy above the lowest (kJ/mol)
1,C5-C6-S7-N8 68°; C6-S7-N8-H21 103°; C11-C12-N13-C14 178°; C12-N13-C14-C15 176°,0.0
2,C5-C6-S7-N8 -68°; C6-S7-N8-H21 -102°; C11-C12-N13-C14 2°; C12-N13-C14-C15 179°,1.8
3,C5-C6-S7-N8 68°; C6-S7-N8-H21 -131°; C11-C12-N13-C14 154°; C12-N13-C14-C15 -6°,6.2
4,C5-C6-S7-N8 -180°; C6-S7-N8-H21 -116°; C11-C12-N13-C14 180°; C12-N13-C14-C15 179°,6.7
5,C5-C6-S7-N8 180°; C6-S7-N8-H21 116°; C11-C12-N13-C14 0°; C12-N13-C14-C15 -180°,8.1

**CO[C@@]12CCC[C@@H](F)[C@@H]1CN(P(C)C)CCC[C@@]2(O)[N+](=O)[O-]**

conformer,shape,energy above the lowest (kJ/mol)
1,C1-O2-C3-C4 -169°; C10-N11-P12-C13 -49°; C17-C18-O19-H48 154°; C17-C18-N20-O21 33°; O2 on C3 axial; C18 on C3 equatorial; F8 on C7 axial; C10 on C9 axial; hydrogen bond O19-H···O22 1.98 Å,0.0
2,C1-O2-C3-C4 29°; C10-N11-P12-C13 91°; C17-C18-O19-H48 -61°; C17-C18-N20-O21 26°; O2 on C3 axial; C18 on C3 equatorial; F8 on C7 axial; C10 on C9 axial,5.2
3,C1-O2-C3-C4 27°; C10-N11-P12-C13 158°; C17-C18-O19-H48 152°; C17-C18-N20-O21 -151°; O2 on C3 axial; C18 on C3 equatorial; F8 on C7 axial; C10 on C9 axial; hydrogen bond O19-H···O21 2.01 Å,8.2
4,C1-O2-C3-C4 22°; C10-N11-P12-C13 139°; C17-C18-O19-H48 152°; C17-C18-N20-O21 32°; O2 on C3 axial; C18 on C3 equatorial; F8 on C7 axial; C10 on C9 axial; hydrogen bond O19-H···O22 1.97 Å,9.5
5,C1-O2-C3-C4 29°; C10-N11-P12-C13 -162°; C17-C18-O19-H48 -60°; C17-C18-N20-O21 -156°; O2 on C3 axial; C18 on C3 equatorial; F8 on C7 axial; C10 on C9 axial,10.2